Enthalpies of isomers (calculated, isolated molecules, 298.15 K)

C17H18N2O3S (±0.3 kcal/mol)

isomer	relative enthalpy (kcal/mol)
COC(=O)[C@@]12CCC[C@@H]1C[C@@H]2NC(=O)c1cc2cccnc2s1	0.5
COC(=O)[C@@]12CCC[C@@H]1C[C@H]2NC(=O)c1cc2cccnc2s1	0.0
COC(=O)[C@@]12CCC[C@H]1C[C@@H]2NC(=O)c1cc2cccnc2s1	26.5
COC(=O)[C@@]12CCC[C@H]1C[C@H]2NC(=O)c1cc2cccnc2s1	23.6

C3H5N3O2 (±0.4 kcal/mol)

isomer	relative enthalpy (kcal/mol)
O=[N+]([O-])[C@@H]1CCN=N1	70.8
O=C(O)N1CCN=N1	0.0
C[C@@](N)(C#N)[N+](=O)[O-]	48.0
N#C[C@@H](N)C[N+](=O)[O-]	50.6
O=C(O)[C@@H]1CN=NN1	3.4

C14H22BNO3Si (±0.3 kcal/mol)

isomer	relative enthalpy (kcal/mol)
C[Si](C)(C)[C@@H]1[C@@H](Cc2ccccc2)[C@@H]1B(O)O/C=N\O	1.4
C[Si](C)(C)[C@@H]1[C@@H](Cc2ccccc2)[C@H]1B(O)O/C=N/O	0.0
C[Si](C)(C)[C@@H]1[C@@H](Cc2ccccc2)[C@@H]1B(O)O/C=N/O	1.7
C[Si](C)(C)[C@@H]1[C@@H](Cc2ccccc2)[C@H]1B(O)O/C=N\O	1.8

C10H17Br (±0.2 kcal/mol)

isomer	relative enthalpy (kcal/mol)
CC(C)(C)[C@@H]1CCC=C[C@H]1Br	0.9
CC(C)(C)[C@@H]1CCC=C[C@@H]1Br	0.0

C4H11NOS (±0.17 kcal/mol)

isomer	relative enthalpy (kcal/mol)
C[C@@H](CN)[S@](C)=O	0.7
C[C@@H](CN)[S@@](C)=O	0.0

C5H9NO3 (±0.4 kcal/mol)

isomer	relative enthalpy (kcal/mol)
CO/C=C\OCC(N)=O	22.0
O=C(O)C/C=N/CCO	0.0
NC(=O)CO/C=C\CO	11.0
CC(=O)N/C=C\OCO	6.7
CC(=O)OCO/C=C\N	9.6
CO/C=N/COC(C)=O	5.1

C8H5FN4O (±0.6 kcal/mol)

isomer	relative enthalpy (kcal/mol)
Fc1ccc(/C=N/c2nnco2)cn1	0.0
COc1c(C#N)cc2[nH]nnc2c1F	17.0

C5H9BrO2 (±0.18 kcal/mol)

isomer	relative enthalpy (kcal/mol)
OC[C@@H]1C[C@H](Br)CO1	0.6
OC[C@@H]1C[C@@H](Br)CO1	0.0